## Calculated bond dissociation enthalpy by substituent (gas phase, 298.15 K, machine-learned potential, ±1.8 kJ/mol)

substituent	molecule	product	bond dissociation enthalpy (kJ/mol)
H	COC(=O)OCF	[CH3] + [O]C(=O)OCF	374.6
amino	NCOC(=O)OCF	[CH2]N + [O]C(=O)OCF	375.1
methoxymethyl	COCCOC(=O)OCF	[CH2]COC + [O]C(=O)OCF	381.4
hydroxymethyl	O=C(OCF)OCCO	[O]C(=O)OCF + [CH2]CO	386.1
fluoro	O=C(OCF)OCF	[O]C(=O)OCF + [CH2]F	398.0

substituent	molecule	product	bond dissociation enthalpy (kJ/mol)
bromo	FC(S)CBr	F[C](S)CBr + [H]	389.7
4-pyridyl	FC(S)Cc1ccncc1	F[C](S)Cc1ccncc1 + [H]	403.0
carboxy	O=C(O)CC(F)S	O=C(O)C[C](F)S + [H]	403.7
4-fluorophenyl	Fc1ccc(CC(F)S)cc1	F[C](S)Cc1ccc(F)cc1 + [H]	404.0
carboxymethyl	O=C(O)CCC(F)S	O=C(O)CC[C](F)S + [H]	404.2

substituent	molecule	product	bond dissociation enthalpy (kJ/mol)
amino	CN(C[Si](C)(C)C)C(=O)CN	[CH3] + C[Si](C)(C)C[N]C(=O)CN	342.3
allyl	C=CCCC(=O)N(C)C[Si](C)(C)C	C=CCCC(=O)[N]C[Si](C)(C)C + [CH3]	342.7
mercapto	CN(C[Si](C)(C)C)C(=O)CS	[CH3] + C[Si](C)(C)C[N]C(=O)CS	343.1
H	CC(=O)N(C)C[Si](C)(C)C	CC(=O)[N]C[Si](C)(C)C + [CH3]	343.1
dimethylamino	CN(C)CC(=O)N(C)C[Si](C)(C)C	CN(C)CC(=O)[N]C[Si](C)(C)C + [CH3]	348.7